# Vibrations, calculated (gas phase, harmonic)

## C#CCCC(=O)CC(C)=O, C8H10O2

Harmonic vibrations (cm^-1): 34, 46, 69, 86, 114, 154, 168, 236, 311, 330, 405, 488, 498, 501, 568, 648, 651, 656, 764, 823, 851, 919, 958, 1000, 1010, 1066, 1078, 1113, 1181, 1188, 1257, 1273, 1313, 1322, 1399, 1410, 1460, 1471, 1481, 1484, 1485, 1758, 1782, 2179, 3039, 3043, 3066, 3076, 3081, 3109, 3114, 3154, 3168, 3464
Zero-point energy: 4.358 eV
Entropy at 298.15 K (vibrations below 60 cm^-1 counted as 60): 446.1 J/(mol K)
Rotational constants (GHz): 2.668, 0.618, 0.550

## C#CCCC(=O)CC(F)F, C7H8F2O

Harmonic vibrations (cm^-1): 8, 62, 70, 80, 116, 164, 251, 302, 329, 371, 458, 486, 513, 566, 647, 654, 691, 749, 867, 895, 963, 1004, 1030, 1086, 1101, 1142, 1158, 1185, 1249, 1294, 1319, 1342, 1402, 1413, 1441, 1458, 1465, 1484, 1776, 2179, 3036, 3063, 3068, 3073, 3111, 3120, 3142, 3465
Zero-point energy: 3.710 eV
Entropy at 298.15 K (vibrations below 60 cm^-1 counted as 60): 436.2 J/(mol K)
Rotational constants (GHz): 3.935, 0.467, 0.458

## C#CCCC(=O)CC=O, C7H8O2

Harmonic vibrations (cm^-1): 13, 63, 86, 96, 117, 212, 251, 331, 353, 466, 498, 532, 628, 649, 656, 771, 812, 893, 948, 976, 1019, 1069, 1086, 1122, 1178, 1223, 1274, 1316, 1325, 1408, 1410, 1456, 1464, 1484, 1758, 1789, 2180, 2969, 3036, 3063, 3069, 3073, 3111, 3144, 3465
Zero-point energy: 3.586 eV
Entropy at 298.15 K (vibrations below 60 cm^-1 counted as 60): 418.5 J/(mol K)
Rotational constants (GHz): 3.581, 0.683, 0.611

## C#CCCC(=O)CCC(=O)O, C8H10O3

Harmonic vibrations (cm^-1): 17, 48, 60, 83, 99, 108, 205, 257, 296, 326, 332, 463, 487, 508, 514, 613, 641, 644, 649, 687, 742, 822, 838, 915, 962, 1003, 1026, 1038, 1087, 1124, 1158, 1187, 1226, 1260, 1301, 1319, 1326, 1386, 1417, 1431, 1458, 1461, 1466, 1483, 1775, 1811, 2177, 3039, 3050, 3067, 3076, 3078, 3107, 3111, 3125, 3465, 3773
Zero-point energy: 4.533 eV
Entropy at 298.15 K (vibrations below 60 cm^-1 counted as 60): 459.1 J/(mol K)
Rotational constants (GHz): 2.760, 0.448, 0.428